Calculated molecules in contact (isolated molecules, best geometry found, against the relaxed molecules far apart, machine-learned potential, ±0.1 kcal/mol)

pair: binding energy (kcal/mol); closest contact
- C[SiH2]CS with CO (methanol): 5.1; S···H 2.47 Å
- C=CN(C)CO with C=O (formaldehyde): 6.4; H···O 1.96 Å
- CS(C)(=O)=O (dimethyl sulfone) with BrBr (bromine): 5.6; O···Br 2.73 Å
- [C-]#[N+]CC with C#N (hydrogen cyanide): 5.8; C···H 2.30 Å

18
C[SiH2]CS and CO, binding energy 5.1 kcal/mol
C -0.4284 1.5876 -1.2107
Si 0.1793 2.1521 0.4519
C 0.5346 0.7039 1.5910
S -0.9410 -0.3127 1.9024
H -1.3924 1.0869 -1.1239
H 0.2709 0.8837 -1.6610
H -0.5493 2.4393 -1.8799
H 1.4165 2.9519 0.3209
H -0.8470 2.9845 1.1216
H 1.2528 0.0342 1.1159
H 0.9524 1.0373 2.5396
H -1.8594 0.6597 1.8351
C 0.3325 -3.0315 -0.9480
O 0.3970 -1.6204 -0.8347
H 1.1719 -3.3416 -1.5639
H 0.4150 -3.5208 0.0245
H -0.5910 -3.3572 -1.4303
H -0.3143 -1.3370 -0.2505

19
C=CN(C)CO and C=O, binding energy 6.4 kcal/mol
C 1.6667 -1.3603 1.5044
C 1.2058 -1.1539 0.2636
N -0.0823 -1.3832 -0.1929
C -1.0793 -1.7190 0.7993
C -0.5306 -0.5568 -1.2753
O -0.9499 0.7392 -0.8949
H 2.7120 -1.1972 1.7111
H 1.0371 -1.7000 2.3119
H 1.8779 -0.7984 -0.5088
H -0.7912 -2.6364 1.3105
H -1.2041 -0.9280 1.5452
H -2.0317 -1.8804 0.3001
H 0.2779 -0.5021 -2.0072
H -1.4000 -1.0217 -1.7342
H -0.1750 1.2415 -0.6091
C -0.1472 3.7257 -0.6349
O 0.7443 2.9580 -0.3580
H 0.0085 4.8120 -0.5974
H -1.1390 3.3613 -0.9336

13
CS(C)(=O)=O and BrBr, binding energy 5.6 kcal/mol
C 0.3248 1.4283 -0.5602
S 0.7792 -0.2664 -0.7443
C 0.9484 -0.8389 0.9158
O -0.3367 -0.9591 -1.3364
O 2.0597 -0.3279 -1.3797
H -0.6251 1.4885 -0.0354
H 0.2240 1.8173 -1.5707
H 1.1145 1.9528 -0.0301
H 1.7579 -0.2983 1.3979
H 1.1915 -1.8960 0.8391
H 0.0047 -0.7063 1.4387
Br -2.7462 -0.8124 -0.0600
Br -4.6967 -0.5816 1.1254